# Computed reaction enthalpies from bond strengths (isolated molecules, 298.15 K, bond dissociation enthalpies in kcal/mol, from a machine-learned potential, ±0.5 kcal/mol)

C#CCCC=C=CC(N)=O + [H][H] → C#CCC + C=C=CC(N)=O; broken C-C in C#CCCC=C=CC(N)=O 80.1, H-H in [H][H] 104.1; formed C-H in C#CCC 102.4, C-H in C=C=CC(N)=O 88.9; ΔH 184.2 - 191.3 = -7.1 kcal/mol

Cc1ccc(Br)cc1 + O → Cc1ccc(O)cc1 + Br; broken C-Br in Cc1ccc(Br)cc1 82.4, O-H in O 118.6; formed C-O in Cc1ccc(O)cc1 111.2, Br-H in Br 87.2; ΔH 201.0 - 198.4 = 2.6 kcal/mol

CC(=O)CC1COC(=O)C1c1cccs1 + N → CN + O=CCC1COC(=O)C1c1cccs1; broken C-C in CC(=O)CC1COC(=O)C1c1cccs1 85.9, N-H in N 107.2; formed C-N in CN 84.2, C-H in O=CCC1COC(=O)C1c1cccs1 89.7; ΔH 193.1 - 173.9 = 19.2 kcal/mol

N#CC1CC(F)CO1 + [H][H] → F + N#CC1CCCO1; broken F-C in N#CC1CC(F)CO1 111.8, H-H in [H][H] 104.1; formed F-H in F 136.3, C-H in N#CC1CCCO1 98.3; ΔH 215.9 - 234.6 = -18.7 kcal/mol